Computed conformers (gas phase, atoms numbered as in the SMILES, hydrogens last, ±0.4 kJ/mol)

CCO[C@H]1CSC[C@H]2O[C@](C(=O)O)(C(F)(F)F)OC[C@@H]21

conformer: shape, energy above the lowest (kJ/mol)
1: C1-C2-O3-C4 171°; C2-O3-C4-C5 74°; O9-C10-C11-O12 40°; C10-C11-O13-H32 -176°; O9-C10-C14-F15 64°, 0.00
2: C1-C2-O3-C4 177°; C2-O3-C4-C5 78°; O9-C10-C11-O12 117°; C10-C11-O13-H32 179°; O9-C10-C14-F15 159°; O3 on C4 equatorial; O9 on C8 equatorial; C19 on C20 equatorial; C7 on C8 equatorial; C11 on C10 equatorial; C14 on C10 axial; C4 on C20 equatorial, 1.04
3: C1-C2-O3-C4 84°; C2-O3-C4-C5 84°; O9-C10-C11-O12 39°; C10-C11-O13-H32 -176°; O9-C10-C14-F15 -54°, 3.66
4: C1-C2-O3-C4 85°; C2-O3-C4-C5 86°; O9-C10-C11-O12 7°; C10-C11-O13-H32 -179°; O9-C10-C14-F15 -50°; O3 on C4 equatorial; O9 on C8 equatorial; C19 on C20 equatorial; C7 on C8 equatorial; C11 on C10 equatorial; C14 on C10 axial; C4 on C20 equatorial, 4.51

CCO[C@H]1CSC[C@@H]2O[C@](C(=O)O)(C(F)(F)F)OC[C@H]12

1: C1-C2-O3-C4 169°; C2-O3-C4-C5 60°; O9-C10-C11-O12 157°; C10-C11-O13-H32 4°; O9-C10-C14-F15 57°; hydrogen bond O13-H···O9 1.99 Å, 0.00
2: C1-C2-O3-C4 -69°; C2-O3-C4-C5 107°; O9-C10-C11-O12 -39°; C10-C11-O13-H32 -3°; O9-C10-C14-F15 59°; hydrogen bond O13-H···O18 1.93 Å, 9.83
3: C1-C2-O3-C4 83°; C2-O3-C4-C5 86°; O9-C10-C11-O12 14°; C10-C11-O13-H32 -178°; O9-C10-C14-F15 -171°, 11.15
4: C1-C2-O3-C4 83°; C2-O3-C4-C5 86°; O9-C10-C11-O12 -39°; C10-C11-O13-H32 -3°; O9-C10-C14-F15 179°; hydrogen bond O13-H···O18 1.92 Å, 14.37
5: C1-C2-O3-C4 177°; C2-O3-C4-C5 78°; O9-C10-C11-O12 4°; C10-C11-O13-H32 -179°; O9-C10-C14-F15 -174°, 14.78